Reaction enthalpies from bond strengths, calculated (isolated molecules, 298.15 K, bond dissociation enthalpies in kJ/mol, from a machine-learned potential, ±2 kJ/mol):

C=C(C)C=CCl + ClCl → C=C(C=CCl)CCl + Cl: ΔH -109.4 kJ/mol
  broken: C-H in C=C(C)C=CCl 381.1, Cl-Cl in ClCl 242.0
  formed: C-Cl in C=C(C=CCl)CCl 301.4, H-Cl in Cl 431.1

C#CCC=Cc1cccc(O)c1 + S → Oc1cccc(C=CCS)c1 + C#C: ΔH 30.1 kJ/mol
  broken: C-C in C#CCC=Cc1cccc(O)c1 441.8, S-H in S 380.5
  formed: C-S in Oc1cccc(C=CCS)c1 235.0, C-H in C#C 557.2

COC(=O)c1cccc(OCC(=O)O)c1 + S → COC(=O)c1cccc(OCS)c1 + O=CO: ΔH 31.5 kJ/mol
  broken: C-C in COC(=O)c1cccc(OCC(=O)O)c1 366.1, S-H in S 380.5
  formed: C-S in COC(=O)c1cccc(OCS)c1 303.5, C-H in O=CO 411.6

N=CC[SiH3] + C → C[SiH3] + CC=N: ΔH 6.8 kJ/mol
  broken: Si-C in N=CC[SiH3] 322.0, C-H in C 438.0
  formed: Si-C in C[SiH3] 371.7, C-H in CC=N 381.5

NC(=O)CC(O)C(O)F + OO → OCC(O)C(O)F + NC(=O)O: ΔH -274.8 kJ/mol
  broken: C-C in NC(=O)CC(O)C(O)F 378.5, O-O in OO 209.5
  formed: C-O in OCC(O)C(O)F 405.7, C-O in NC(=O)O 457.1